Bonds broken and formed (computed, gas phase, 298.15 K, bond dissociation enthalpies in kJ/mol, ±2 kJ/mol)

ClCCc1cccc(Br)c1 + hydrogen chloride (Cl) -> chlorine (ClCl) + CCc1cccc(Br)c1
Broken: Cl-C in ClCCc1cccc(Br)c1 356.3, Cl-H in hydrogen chloride (Cl) 431.1
Formed: Cl-Cl in chlorine (ClCl) 242.0, C-H in CCc1cccc(Br)c1 426.2
ΔH = 787.4 - 668.2 = 119.2 kJ/mol

CC=CCCc1ccccc1 + methane (C) -> ethane (CC) + C=CCCc1ccccc1
Broken: C-C in CC=CCCc1ccccc1 424.9, C-H in methane (C) 438.0
Formed: C-C in ethane (CC) 376.5, C-H in C=CCCc1ccccc1 464.7
ΔH = 862.9 - 841.2 = 21.7 kJ/mol

O=C(O)Cc1cccc(OP(=O)(O)O)c1 + ammonia (N) -> Nc1cccc(OP(=O)(O)O)c1 + acetic acid (CC(=O)O)
Broken: C-C in O=C(O)Cc1cccc(OP(=O)(O)O)c1 415.0, N-H in ammonia (N) 448.6
Formed: C-N in Nc1cccc(OP(=O)(O)O)c1 438.5, C-H in acetic acid (CC(=O)O) 412.6
ΔH = 863.6 - 851.1 = 12.5 kJ/mol

C#CCNC(=O)C[N+](=O)[O-] + hydrogen bromide (Br) -> bromoacetylene (C#CBr) + CNC(=O)C[N+](=O)[O-]
Broken: C-C in C#CCNC(=O)C[N+](=O)[O-] 484.3, Br-H in hydrogen bromide (Br) 364.7
Formed: C-Br in bromoacetylene (C#CBr) 398.6, C-H in CNC(=O)C[N+](=O)[O-] 393.9
ΔH = 849.0 - 792.5 = 56.5 kJ/mol

COc1cscc1F + ammonia (N) -> Nc1cscc1F + methanol (CO)
Broken: C-O in COc1cscc1F 429.1, N-H in ammonia (N) 448.6
Formed: C-N in Nc1cscc1F 444.2, O-H in methanol (CO) 438.1
ΔH = 877.7 - 882.3 = -4.6 kJ/mol

N#Cc1cccc(C(=O)CF)c1 + hydrogen ([H][H]) -> hydrogen fluoride (F) + CC(=O)c1cccc(C#N)c1
Broken: F-C in N#Cc1cccc(C(=O)CF)c1 427.5, H-H in hydrogen ([H][H]) 435.4
Formed: F-H in hydrogen fluoride (F) 570.3, C-H in CC(=O)c1cccc(C#N)c1 404.4
ΔH = 862.9 - 974.7 = -111.8 kJ/mol